Calculated forces (eV/Å, ±0.009) and positions (Å), distorted molecules. Atoms in the order of the SMILES, hydrogens last

**CCC[C@@](N)(O)c1ccco1**

Energy above the relaxed shape: 1.183 eV

atom Fx Fy Fz x y z
C1 -0.584 -3.082 1.891 2.049 -2.320 0.417
C2 -2.541 -0.099 -2.341 0.765 -1.568 0.246
C3 1.652 0.059 0.010 0.654 -0.337 1.126
C4 -0.774 -2.034 4.081 -0.548 0.552 0.912
N5 -0.829 -1.675 1.231 -1.688 -0.234 1.221
O6 0.080 -0.727 -1.881 -0.499 1.613 1.952
C7 -1.448 1.715 -2.290 -0.654 0.963 -0.446
C8 2.609 2.051 0.293 -1.518 0.711 -1.481
C9 0.600 0.491 -2.049 -1.117 1.557 -2.550
C10 -1.967 -1.497 1.270 -0.018 2.281 -2.137
O11 1.553 1.005 -1.277 0.184 1.946 -0.793
H12 0.272 0.650 -1.465 2.076 -2.695 1.510
H13 0.635 0.550 -0.221 2.928 -1.748 0.239
H14 -0.177 1.568 0.484 2.105 -3.302 -0.170
H15 -0.079 -0.727 2.029 0.694 -1.212 -0.878
H16 2.013 0.995 -0.584 -0.197 -2.219 0.453
H17 -0.013 0.229 -0.150 0.690 -0.639 2.180
H18 -0.109 -0.055 0.373 1.543 0.276 0.905
H19 -0.373 0.330 -0.005 -2.531 0.299 1.157
H20 0.376 1.081 -1.719 -1.679 -0.697 2.176
H21 0.564 1.100 0.235 0.083 2.225 1.518
H22 -2.470 -2.326 0.146 -2.282 0.069 -1.541
H23 0.625 0.085 1.866 -1.534 1.553 -3.613
H24 0.386 0.308 0.072 0.587 3.026 -2.589

**CC#CCC(=O)O/N=C/C(=O)OC**

Energy above the relaxed shape: 0.248 eV

atom Fx Fy Fz x y z
C1 -0.368 -0.592 -0.127 -1.757 1.975 4.742
C2 0.145 -0.752 -0.837 -1.390 1.458 3.421
C3 -0.482 1.026 1.608 -1.098 0.952 2.353
C4 0.318 -0.085 -1.718 -0.749 0.446 1.061
C5 0.379 0.235 0.244 -1.963 0.101 0.196
O6 -0.420 0.099 0.373 -3.107 0.241 0.466
O7 0.441 -0.154 -0.502 -1.711 -0.416 -1.058
N8 0.342 -0.720 -1.253 -0.356 -0.538 -1.359
C9 -1.758 1.017 2.168 -0.207 -1.051 -2.552
C10 2.875 -0.692 -2.217 1.109 -1.292 -3.069
O11 -0.562 0.817 2.260 1.299 -1.745 -4.210
O12 -0.955 -0.376 -0.511 2.127 -0.961 -2.230
C13 -1.152 -0.560 0.162 3.448 -1.197 -2.759
H14 0.313 0.468 0.274 -0.986 2.631 5.090
H15 0.099 0.082 -0.035 -2.707 2.505 4.697
H16 0.095 0.147 -0.317 -1.872 1.167 5.477
H17 -0.454 -0.289 0.638 -0.125 1.139 0.445
H18 0.105 -0.176 0.155 -0.137 -0.449 1.109
H19 0.102 -0.149 -0.157 -1.076 -1.272 -3.157
H20 -0.036 -0.159 -0.099 3.586 -2.247 -2.978
H21 0.254 0.467 -0.819 3.574 -0.617 -3.636
H22 0.716 0.350 0.707 4.094 -0.894 -1.982